Calculated reaction energies (isolated molecules, 298.15 K, ±4 kJ/mol):

{"reaction": "CC(=O)NCC(=O)c1cccc(F)c1 + chlorine (ClCl) ⇌ CC(=O)NCC(=O)c1cccc(F)c1Cl + hydrogen chloride (Cl)", "type": "chlorination of the aromatic ring", "reaction_enthalpy_kj_per_mol": -90}
{"reaction": "CC(=O)NCC(=O)c1cccc(F)c1 + nitric acid (O[N+](=O)[O-]) ⇌ CC(=O)NCC(=O)c1ccc([N+](=O)[O-])c(F)c1 + water (O)", "type": "nitration of the aromatic ring with nitric acid", "reaction_enthalpy_kj_per_mol": -90}
{"reaction": "CC(=O)NCC(=O)c1cccc(F)c1 + water (O) ⇌ acetic acid (CC(=O)O) + NCC(=O)c1cccc(F)c1", "type": "hydrolysis of the C(=O)-N bond", "reaction_enthalpy_kj_per_mol": 28}
{"reaction": "CC(=O)NCC(=O)c1cccc(F)c1 + chlorine (ClCl) ⇌ CC(=O)NC(Cl)C(=O)c1cccc(F)c1 + hydrogen chloride (Cl)", "type": "chlorination of a saturated carbon", "reaction_enthalpy_kj_per_mol": -117}
{"reaction": "CC(=O)NCC(=O)c1cccc(F)c1 + hydrogen ([H][H]) ⇌ CC(=O)NCC(O)c1cccc(F)c1", "type": "hydrogenation of the C=O bond", "reaction_enthalpy_kj_per_mol": -62}
{"reaction": "CC(=O)NCC(=O)c1cccc(F)c1 + nitric acid (O[N+](=O)[O-]) ⇌ CC(=O)NCC(=O)c1cccc(F)c1[N+](=O)[O-] + water (O)", "type": "nitration of the aromatic ring with nitric acid", "reaction_enthalpy_kj_per_mol": -81}
{"reaction": "CC(=O)NCC(=O)c1cccc(F)c1 + methylamine (CN) ⇌ CN=C(CNC(C)=O)c1cccc(F)c1 + water (O)", "type": "imine formation with methylamine", "reaction_enthalpy_kj_per_mol": 0}
{"reaction": "CC(=O)NCC(=O)c1cccc(F)c1 + methane (C) ⇌ CC(=O)NCC=O + Cc1cccc(F)c1", "type": "exchange of groups with methane", "reaction_enthalpy_kj_per_mol": 43}
{"reaction": "CC(=O)NCC(=O)c1cccc(NC(C)=O)c1 + water (O) ⇌ CC(=O)NCC(=O)c1cccc(N)c1 + acetic acid (CC(=O)O)", "type": "hydrolysis of the C(=O)-N bond", "reaction_enthalpy_kj_per_mol": 5}
{"reaction": "CC(=O)NCC(=O)c1cccc(NC(C)=O)c1 + chlorine (ClCl) ⇌ CC(=O)NCC(=O)c1ccc(Cl)c(NC(C)=O)c1 + hydrogen chloride (Cl)", "type": "chlorination of the aromatic ring", "reaction_enthalpy_kj_per_mol": -123}
{"reaction": "CC(=O)NCC(=O)c1cccc(NC(C)=O)c1 + water (O) ⇌ CC(=O)NCC(O)(O)c1cccc(NC(C)=O)c1", "type": "hydration of the carbonyl group", "reaction_enthalpy_kj_per_mol": -23}
{"reaction": "CC(=O)NCC(=O)c1cccc(NC(C)=O)c1 + chlorine (ClCl) ⇌ CC(=O)Nc1cccc(C(=O)C(Cl)NC(C)=O)c1 + hydrogen chloride (Cl)", "type": "chlorination of a saturated carbon", "reaction_enthalpy_kj_per_mol": -118}
{"reaction": "CC(=O)NCC(=O)c1cccc(NC(C)=O)c1 + hydrogen ([H][H]) ⇌ CC(=O)NCC(O)c1cccc(NC(C)=O)c1", "type": "hydrogenation of the C=O bond", "reaction_enthalpy_kj_per_mol": -57}
{"reaction": "CC(=O)NCC(=O)c1cccc(NC(C)=O)c1 + chlorine (ClCl) ⇌ CC(=O)NCC(=O)c1cccc(NC(=O)CCl)c1 + hydrogen chloride (Cl)", "type": "chlorination of a saturated carbon", "reaction_enthalpy_kj_per_mol": -112}
{"reaction": "CC(=O)NCC(=O)c1cccc(NC(C)=O)c1 + nitric acid (O[N+](=O)[O-]) ⇌ CC(=O)NCC(=O)c1ccc([N+](=O)[O-])c(NC(C)=O)c1 + water (O)", "type": "nitration of the aromatic ring with nitric acid", "reaction_enthalpy_kj_per_mol": -118}
{"reaction": "CC(=O)NCC(=O)c1cccc(NC(C)=O)c1 + chlorine (ClCl) ⇌ CC(=O)NCC(=O)c1cccc(NC(C)=O)c1Cl + hydrogen chloride (Cl)", "type": "chlorination of the aromatic ring", "reaction_enthalpy_kj_per_mol": -102}
{"reaction": "CC(=O)NCC(=O)c1cccc(OC(C)=O)c1 + methane (C) ⇌ CC(=O)Oc1cccc(C=O)c1 + CCNC(C)=O", "type": "exchange of groups with methane", "reaction_enthalpy_kj_per_mol": 40}
{"reaction": "CC(=O)NCC(=O)c1cccc(OC(C)=O)c1 + water (O) ⇌ CC(=O)NCC(=O)c1cccc(O)c1 + acetic acid (CC(=O)O)", "type": "hydrolysis of the C(=O)-O bond", "reaction_enthalpy_kj_per_mol": -11}
{"reaction": "CC(=O)NCC(=O)c1cccc(OC(C)=O)c1 + hydroxylamine (NO) ⇌ CC(=O)NCC(=NO)c1cccc(OC(C)=O)c1 + water (O)", "type": "oxime formation", "reaction_enthalpy_kj_per_mol": -40}
{"reaction": "CC(=O)NCC(=O)c1cccc(OC(C)=O)c1 + methanol (CO) ⇌ COC(O)(CNC(C)=O)c1cccc(OC(C)=O)c1", "type": "addition of methanol to the carbonyl group", "reaction_enthalpy_kj_per_mol": -45}
{"reaction": "CC(=O)NCC(=O)c1cccc(OC(C)=O)c1 + nitric acid (O[N+](=O)[O-]) ⇌ CC(=O)NCC(=O)c1cc(OC(C)=O)ccc1[N+](=O)[O-] + water (O)", "type": "nitration of the aromatic ring with nitric acid", "reaction_enthalpy_kj_per_mol": -108}
{"reaction": "CC(=O)NCC(=O)c1cccc(OC(C)=O)c1 + hydrogen cyanide (C#N) ⇌ CC(=O)NCC(O)(C#N)c1cccc(OC(C)=O)c1", "type": "addition of hydrogen cyanide to the carbonyl group", "reaction_enthalpy_kj_per_mol": -46}
{"reaction": "CC(=O)NCC(=O)c1cccc(OC(C)=O)c1 + chlorine (ClCl) ⇌ CC(=O)NCC(=O)c1cc(Cl)cc(OC(C)=O)c1 + hydrogen chloride (Cl)", "type": "chlorination of the aromatic ring", "reaction_enthalpy_kj_per_mol": -118}
{"reaction": "CC(=O)NCC(=O)c1cccc(OC(C)=O)c1 + nitric acid (O[N+](=O)[O-]) ⇌ CC(=O)NCC(=O)c1cc(OC(C)=O)cc([N+](=O)[O-])c1 + water (O)", "type": "nitration of the aromatic ring with nitric acid", "reaction_enthalpy_kj_per_mol": -117}